Electron affinities of radicals, calculated (isolated molecules, 298.15 K, machine-learned potential, ±2 kJ/mol):

radical: anion | electron affinity (kJ/mol)
COc1ccc(C[O])cc1: COc1ccc(C[O-])cc1 | 204